Calculated enthalpies of isomers (isolated molecules, 298.15 K)

C8H13NO4 (±2 kJ/mol):

isomer	relative enthalpy (kJ/mol)
CC(=O)CCC(=O)[C@H](O)NC(C)=O	0
CC(=O)CC(=O)N(C)COC(C)=O	10
COC(=O)CC(=O)N(C)CC(C)=O	37
CC(=O)N[C@H](O)/C=C/C(=O)CCO	77
CC(C)(C)[C@H](O)/C=C/C(=O)[N+](=O)[O-]	381
O=C(CC1CCC1)C[C@H](O)[N+](=O)[O-]	387

C10H11FO2 (±2 kJ/mol):

isomer	relative enthalpy (kJ/mol)
O=C(O)C[C@H](CF)c1ccccc1	0
CCc1cccc(C(=O)OCF)c1	17
CC(=O)OCCc1cccc(F)c1	23
CCCOC(=O)c1cccc(F)c1	24
CC(=O)O[C@H](CF)c1ccccc1	31
COC(=O)CCc1cccc(F)c1	33
COC(=O)c1cccc(CCF)c1	34
CC(=O)Oc1cccc(CCF)c1	35

C7H11ClO2 (±0.8 kJ/mol):

isomer	relative enthalpy (kJ/mol)
CC(C)[C@H]1C[C@H](Cl)OC1=O	0
CC(C)[C@H]1C[C@@H](Cl)OC1=O	7

C7H15N (±0.8 kJ/mol):

isomer	relative enthalpy (kJ/mol)
C[C@H]1CCC[C@@H](N)C1	0
C[C@H]1CCC[C@H](N)C1	4